Calculated conformers (isolated molecules, atoms numbered as in the SMILES, hydrogens last, ±0.1 kcal/mol)

CP(C)CC(=S)C=O

conformer: shape | energy above the lowest (kcal/mol)
- 1: C1-P2-C4-C5 -43°; P2-C4-C5-S6 -88°; C4-C5-C7-O8 5° | 0.00
- 2: C1-P2-C4-C5 84°; P2-C4-C5-S6 -95°; C4-C5-C7-O8 10° | 1.30
- 3: C1-P2-C4-C5 166°; P2-C4-C5-S6 78°; C4-C5-C7-O8 -4° | 1.53
- 4: C1-P2-C4-C5 180°; P2-C4-C5-S6 102°; C4-C5-C7-O8 -178° | 6.29

17
CP(C)CC(=S)C=O conformer 1, 0.00 kcal/mol
C 1.207 -1.189 -0.469
P 0.454 -0.799 1.159
C 1.310 0.780 1.510
C -1.263 -0.196 0.692
C -1.277 0.708 -0.473
S -1.096 2.325 -0.437
C -1.446 0.070 -1.825
O -1.663 -1.108 -1.974
H 1.247 -0.331 -1.142
H 0.661 -1.998 -0.950
H 2.227 -1.526 -0.283
H 0.886 1.244 2.399
H 2.357 0.551 1.712
H 1.259 1.490 0.682
H -1.845 -1.094 0.484
H -1.644 0.300 1.582
H -1.375 0.774 -2.668

17
CP(C)CC(=S)C=O conformer 2, 1.30 kcal/mol
C 0.369 0.727 1.838
P 0.835 -0.344 0.424
C 0.359 -1.976 1.117
C -0.681 -0.092 -0.645
C -0.526 1.151 -1.434
S -1.100 2.616 -1.031
C 0.258 1.036 -2.715
O 0.594 -0.025 -3.179
H 0.385 1.772 1.534
H -0.622 0.486 2.225
H 1.104 0.596 2.632
H -0.657 -1.969 1.514
H 0.439 -2.739 0.344
H 1.050 -2.233 1.919
H -1.571 -0.056 -0.019
H -0.710 -0.949 -1.320
H 0.475 1.998 -3.204

17
CP(C)CC(=S)C=O conformer 3, 1.53 kcal/mol
C 0.212 -2.263 0.778
P 0.159 -1.115 -0.654
C 1.645 -0.108 -0.270
C -1.182 0.021 -0.007
C -1.233 1.269 -0.806
S -1.918 1.423 -2.270
C -0.548 2.477 -0.230
O -0.035 2.486 0.863
H 0.354 -1.736 1.722
H 1.033 -2.965 0.636
H -0.714 -2.836 0.821
H 1.622 0.299 0.741
H 2.523 -0.745 -0.384
H 1.740 0.712 -0.980
H -0.983 0.253 1.040
H -2.116 -0.530 -0.111
H -0.560 3.358 -0.889

17
CP(C)CC(=S)C=O conformer 4, 6.29 kcal/mol
C -1.956 1.063 -0.599
P -0.322 0.887 0.216
C -0.836 0.047 1.761
C 0.276 -0.603 -0.742
C 1.635 -0.981 -0.269
S 1.957 -2.217 0.727
C 2.739 -0.059 -0.753
O 3.906 -0.216 -0.513
H -2.540 1.810 -0.063
H -2.509 0.123 -0.611
H -1.822 1.414 -1.621
H -1.517 -0.782 1.566
H -1.329 0.774 2.406
H 0.040 -0.330 2.287
H 0.316 -0.285 -1.788
H -0.423 -1.431 -0.636
H 2.388 0.787 -1.368

C=C/C=C/N[C@H](C=C)CC(C)=O

- 1: C1-C2-C3-C4 180°; C3-C4-N5-C6 15°; C4-N5-C6-C7 -165°; N5-C6-C7-C8 128°; N5-C6-C9-C10 62° | 0.00
- 2: C1-C2-C3-C4 179°; C3-C4-N5-C6 -146°; C4-N5-C6-C7 -56°; N5-C6-C7-C8 127°; N5-C6-C9-C10 -64°; hydrogen bond N5-H···O12 2.18 Å | 0.05
- 3: C1-C2-C3-C4 -180°; C3-C4-N5-C6 14°; C4-N5-C6-C7 -166°; N5-C6-C7-C8 -127°; N5-C6-C9-C10 -160° | 0.68
- 4: C1-C2-C3-C4 178°; C3-C4-N5-C6 10°; C4-N5-C6-C7 -153°; N5-C6-C7-C8 8°; N5-C6-C9-C10 -72° | 2.02
- 5: C1-C2-C3-C4 -180°; C3-C4-N5-C6 151°; C4-N5-C6-C7 -164°; N5-C6-C7-C8 131°; N5-C6-C9-C10 -168° | 2.46

CN(C)/C=C\C(=O)Cc1cccs1

- 1: C1-N2-C4-C5 167°; C4-C5-C6-O7 -16°; C5-C6-C8-C9 -76°; C6-C8-C9-C10 114° | 0.00
- 2: C1-N2-C4-C5 14°; C4-C5-C6-O7 17°; C5-C6-C8-C9 82°; C6-C8-C9-C10 74° | 0.19
- 3: C1-N2-C4-C5 167°; C4-C5-C6-O7 -17°; C5-C6-C8-C9 -90°; C6-C8-C9-C10 -84° | 0.23
- 4: C1-N2-C4-C5 -15°; C4-C5-C6-O7 -12°; C5-C6-C8-C9 -59°; C6-C8-C9-C10 -72° | 0.50
- 5: C1-N2-C4-C5 -167°; C4-C5-C6-O7 11°; C5-C6-C8-C9 -73°; C6-C8-C9-C10 -63° | 0.66

CCC(C)(C)[C@H]1CO1

- 1: C1-C2-C3-C4 180°; C2-C3-C6-C7 -153° | 0.00
- 2: C1-C2-C3-C4 61°; C2-C3-C6-C7 103° | 0.02
- 3: C1-C2-C3-C4 -61°; C2-C3-C6-C7 -142° | 0.45
- 4: C1-C2-C3-C4 -51°; C2-C3-C6-C7 -21° | 0.62
- 5: C1-C2-C3-C4 178°; C2-C3-C6-C7 92° | 0.80

CCC#Cc1cc(CCO)n(C(=O)CN(C)C)n1

- 1: C6-C7-C8-C9 -93°; C7-C8-C9-O10 -55°; C8-C9-O10-H29 -46°; C7-N11-C12-O13 -4°; N11-C12-C14-N15 178°; hydrogen bond O10-H···O13 2.03 Å | 0.00
- 2: C6-C7-C8-C9 -98°; C7-C8-C9-O10 63°; C8-C9-O10-H29 -60°; C7-N11-C12-O13 -2°; N11-C12-C14-N15 -178° | 0.43
- 3: C6-C7-C8-C9 -96°; C7-C8-C9-O10 63°; C8-C9-O10-H29 -62°; C7-N11-C12-O13 -10°; N11-C12-C14-N15 -80° | 0.91
- 4: C6-C7-C8-C9 -102°; C7-C8-C9-O10 -174°; C8-C9-O10-H29 70°; C7-N11-C12-O13 -3°; N11-C12-C14-N15 -179° | 0.93
- 5: C6-C7-C8-C9 4°; C7-C8-C9-O10 -63°; C8-C9-O10-H29 -61°; C7-N11-C12-O13 0°; N11-C12-C14-N15 179° | 1.38

ONc1nnsc1CS

- 1: H10-O1-N2-C3 113°; O1-N2-C3-N4 142°; S6-C7-C8-S9 125°; C7-C8-S9-H14 -49° | 0.00
- 2: H10-O1-N2-C3 136°; O1-N2-C3-N4 125°; S6-C7-C8-S9 -83°; C7-C8-S9-H14 73° | 1.94
- 3: H10-O1-N2-C3 103°; O1-N2-C3-N4 96°; S6-C7-C8-S9 -102°; C7-C8-S9-H14 179° | 1.95
- 4: H10-O1-N2-C3 -102°; O1-N2-C3-N4 43°; S6-C7-C8-S9 -130°; C7-C8-S9-H14 51° | 2.13
- 5: H10-O1-N2-C3 57°; O1-N2-C3-N4 -122°; S6-C7-C8-S9 -110°; C7-C8-S9-H14 -60° | 2.34

14
ONc1nnsc1CS conformer 1, 0.00 kcal/mol
O 1.420 -0.202 1.600
N 1.588 -0.693 0.276
C 0.862 0.067 -0.643
N 1.441 0.297 -1.853
N 0.674 0.913 -2.690
S -0.807 1.259 -2.006
C -0.426 0.539 -0.518
C -1.385 0.465 0.622
S -1.661 -1.223 1.247
H 0.936 -0.921 2.021
H 2.576 -0.624 0.065
H -2.340 0.902 0.342
H -1.000 1.013 1.479
H -1.879 -1.794 0.058

14
ONc1nnsc1CS conformer 2, 1.94 kcal/mol
O 1.995 -0.389 -0.823
N 1.218 -1.429 -0.210
C -0.143 -1.093 -0.278
N -0.999 -1.987 -0.844
N -2.237 -1.631 -0.787
S -2.400 -0.137 -0.045
C -0.740 0.030 0.244
C -0.101 1.175 0.946
S 0.214 2.622 -0.115
H 2.718 -0.272 -0.201
H 1.354 -2.251 -0.789
H 0.877 0.868 1.309
H -0.690 1.488 1.804
H -1.063 3.007 -0.211

14
ONc1nnsc1CS conformer 3, 1.95 kcal/mol
O 1.158 -0.358 1.941
N 1.198 0.744 1.008
C -0.110 1.007 0.563
N -0.885 1.967 1.140
N -2.048 2.087 0.602
S -2.256 0.984 -0.653
C -0.702 0.347 -0.489
C -0.072 -0.695 -1.345
S -0.106 -2.307 -0.481
H 1.480 -1.095 1.413
H 1.501 1.520 1.585
H -0.595 -0.789 -2.292
H 0.964 -0.412 -1.523
H 0.472 -3.000 -1.469

14
ONc1nnsc1CS conformer 4, 2.13 kcal/mol
O 1.609 -0.676 2.059
N 0.336 -0.718 1.420
C 0.476 -0.731 0.028
N 1.423 -1.531 -0.535
N 1.408 -1.525 -1.825
S 0.193 -0.538 -2.418
C -0.334 -0.076 -0.874
C -1.480 0.846 -0.627
S -1.100 2.202 0.531
H 1.741 -1.586 2.338
H -0.123 0.139 1.710
H -1.849 1.262 -1.560
H -2.307 0.313 -0.156
H 0.009 2.617 -0.092